**Computed vibrations (gas phase, harmonic)**

C#CCS(=O)(=O)c1nccnc1S(=O)(=O)N(C=C)c1nnsn1, C10H8N6O4S3

Harmonic vibrations (cm^-1): 10, 28, 36, 42, 55, 64, 91, 105, 116, 129, 133, 162, 186, 209, 217, 247, 254, 290, 310, 321, 334, 353, 363, 402, 416, 432, 453, 469, 514, 536, 549, 567, 582, 590, 609, 632, 652, 656, 670, 682, 751, 769, 796, 813, 826, 882, 885, 888, 903, 911, 981, 994, 998, 1019, 1068, 1077, 1084, 1172, 1184, 1197, 1201, 1207, 1220, 1230, 1254, 1283, 1337, 1380, 1387, 1412, 1439, 1448, 1456, 1458, 1512, 1577, 1581, 1691, 2186, 3066, 3149, 3182, 3191, 3206, 3245, 3278, 3462
Zero-point energy: 122.5 kcal/mol
Entropy at 298.15 K (vibrations below 60 cm^-1 counted as 60): 642.1 J/(mol K)
Rotational constants (GHz): 0.341, 0.191, 0.167

CC(=O)Nc1cccc(C(=O)NCBr)c1, C10H11BrN2O2

Harmonic vibrations (cm^-1): 24, 34, 39, 45, 67, 81, 90, 162, 190, 259, 283, 307, 334, 353, 406, 426, 487, 523, 540, 550, 562, 609, 623, 669, 688, 698, 764, 780, 819, 914, 923, 927, 970, 990, 998, 1015, 1029, 1058, 1078, 1118, 1170, 1186, 1237, 1256, 1269, 1285, 1315, 1331, 1358, 1406, 1462, 1473, 1479, 1499, 1511, 1543, 1578, 1646, 1657, 1752, 1758, 3055, 3132, 3136, 3166, 3169, 3201, 3220, 3222, 3252, 3633, 3640
Zero-point energy: 126.4 kcal/mol
Entropy at 298.15 K (vibrations below 60 cm^-1 counted as 60): 529.7 J/(mol K)
Rotational constants (GHz): 0.725, 0.195, 0.163

C=CCC[P@@H]C, C5H11P

Harmonic vibrations (cm^-1): 62, 73, 111, 172, 218, 257, 325, 428, 619, 687, 718, 749, 754, 832, 874, 934, 948, 982, 1021, 1025, 1063, 1087, 1216, 1233, 1312, 1324, 1327, 1351, 1459, 1464, 1478, 1480, 1495, 1693, 2396, 3022, 3033, 3038, 3067, 3090, 3126, 3130, 3138, 3147, 3236
Zero-point energy: 91.8 kcal/mol
Entropy at 298.15 K (vibrations below 60 cm^-1 counted as 60): 378.7 J/(mol K)
Rotational constants (GHz): 6.784, 1.188, 1.078

O=[N+]([O-])c1ccnn1C[C@@H]1N[C@@H]2CCCO[C@@H]2CCS1, C12H18N4O3S

Harmonic vibrations (cm^-1): 28, 40, 53, 68, 80, 96, 133, 177, 186, 200, 231, 252, 277, 293, 300, 334, 366, 376, 411, 438, 442, 476, 500, 532, 545, 578, 626, 654, 673, 705, 720, 752, 756, 800, 815, 824, 848, 866, 876, 896, 901, 906, 926, 939, 970, 989, 1030, 1045, 1049, 1069, 1078, 1102, 1112, 1130, 1142, 1169, 1177, 1199, 1211, 1228, 1233, 1241, 1247, 1272, 1300, 1307, 1320, 1330, 1334, 1349, 1364, 1368, 1382, 1385, 1399, 1400, 1403, 1413, 1422, 1448, 1474, 1474, 1481, 1489, 1492, 1504, 1510, 1513, 1560, 1600, 2958, 2982, 3022, 3046, 3048, 3050, 3055, 3063, 3088, 3097, 3100, 3104, 3108, 3113, 3176, 3262, 3292, 3504
Zero-point energy: 196.8 kcal/mol
Entropy at 298.15 K (vibrations below 60 cm^-1 counted as 60): 560.5 J/(mol K)
Rotational constants (GHz): 0.447, 0.278, 0.205